Calculated vibrations of C[S@@](=O)[C@H]1CC[C@@H](C=O)C1=O, C7H10O3S (gas phase, harmonic):

Frequencies (harmonic, cm-1): 46, 64, 105, 141, 157, 202, 216, 224, 283, 290, 362, 382, 480, 529, 587, 641, 658, 697, 710, 815, 867, 923, 929, 950, 956, 975, 1028, 1069, 1079, 1113, 1152, 1185, 1190, 1217, 1246, 1270, 1301, 1338, 1346, 1360, 1405, 1457, 1469, 1495, 1509, 1774, 1794, 2972, 3028, 3044, 3052, 3090, 3104, 3109, 3143, 3151, 3162
Zero-point energy: 102.7 kcal/mol
Entropy at 298.15 K (vibrations below 60 cm^-1 counted as 60): 439.7 J/(mol K)
Rotational constants (GHz): 1.438, 0.801, 0.783